Conformers, calculated (isolated molecules, atoms numbered as in the SMILES, hydrogens last, from a machine-learned potential, ±0.4 kJ/mol):

**C=C[C@H](C#CC)C[C@@H](C=C)c1cccs1**

conformer: shape, energy above the lowest (kJ/mol)
- 1: C1-C2-C3-C4 -124°; C2-C3-C7-C8 -179°; C3-C7-C8-C9 64°; C7-C8-C9-C10 -111°; C7-C8-C11-C12 127°, 0.0
- 2: C1-C2-C3-C4 -124°; C2-C3-C7-C8 -178°; C3-C7-C8-C9 64°; C7-C8-C9-C10 -111°; C7-C8-C11-C12 123°, 0.0
- 3: C1-C2-C3-C4 10°; C2-C3-C7-C8 -57°; C3-C7-C8-C9 176°; C7-C8-C9-C10 125°; C7-C8-C11-C12 -49°, 2.4
- 4: C1-C2-C3-C4 126°; C2-C3-C7-C8 -177°; C3-C7-C8-C9 63°; C7-C8-C9-C10 -113°; C7-C8-C11-C12 121°, 2.5
- 5: C1-C2-C3-C4 -124°; C2-C3-C7-C8 -176°; C3-C7-C8-C9 70°; C7-C8-C9-C10 13°; C7-C8-C11-C12 100°, 3.5

**O=C(O)c1csnn1**

- 1: O1-C2-O3-H9 180°; O1-C2-C4-C5 0°; hydrogen bond O3-H···N8 2.12 Å, 0.0
- 2: O1-C2-O3-H9 0°; O1-C2-C4-C5 0°, 3.5
- 3: O1-C2-O3-H9 0°; O1-C2-C4-C5 179°, 6.9

**O=C(CS)c1cccc(O)c1**

- 1: O1-C2-C3-S4 -98°; C2-C3-S4-H14 59°; O1-C2-C5-C6 176°; C8-C9-O10-H18 -179°, 0.0
- 2: O1-C2-C3-S4 -3°; C2-C3-S4-H14 4°; O1-C2-C5-C6 180°; C8-C9-O10-H18 180°, 0.4
- 3: O1-C2-C3-S4 -101°; C2-C3-S4-H14 -64°; O1-C2-C5-C6 -171°; C8-C9-O10-H18 180°, 2.0
- 4: O1-C2-C3-S4 0°; C2-C3-S4-H14 0°; O1-C2-C5-C6 1°; C8-C9-O10-H18 0°, 3.2
- 5: O1-C2-C3-S4 -98°; C2-C3-S4-H14 59°; O1-C2-C5-C6 -7°; C8-C9-O10-H18 0°, 3.2

**O=C(O)c1cnsc1C(=O)[C@H]1OC[C@H](Cl)CC[C@H]1Oc1ccsc1**

- 1: O1-C2-O3-H25 -1°; O1-C2-C4-C5 177°; S7-C8-C9-O10 -30°; C8-C9-C11-O12 -176°; C17-C18-O19-C20 -88°, 0.0
- 2: O1-C2-O3-H25 180°; O1-C2-C4-C5 -10°; S7-C8-C9-O10 -161°; C8-C9-C11-O12 -7°; C17-C18-O19-C20 -67°; hydrogen bond O3-H···O10 1.64 Å, 6.7
- 3: O1-C2-O3-H25 2°; O1-C2-C4-C5 -165°; S7-C8-C9-O10 -110°; C8-C9-C11-O12 -54°; C17-C18-O19-C20 -87°, 9.9
- 4: O1-C2-O3-H25 1°; O1-C2-C4-C5 20°; S7-C8-C9-O10 -130°; C8-C9-C11-O12 -46°; C17-C18-O19-C20 -88°, 11.4
- 5: O1-C2-O3-H25 2°; O1-C2-C4-C5 -164°; S7-C8-C9-O10 -111°; C8-C9-C11-O12 -52°; C17-C18-O19-C20 -89°, 14.5

**O=C(O)c1cnsc1C(=O)[C@H]1OC[C@H](Cl)CC[C@@H]1Oc1ccsc1**

- 1: O1-C2-O3-H25 1°; O1-C2-C4-C5 -164°; S7-C8-C9-O10 49°; C8-C9-C11-O12 16°; C17-C18-O19-C20 161°, 0.0
- 2: O1-C2-O3-H25 -1°; O1-C2-C4-C5 176°; S7-C8-C9-O10 -77°; C8-C9-C11-O12 21°; C17-C18-O19-C20 160°, 1.9
- 3: O1-C2-O3-H25 0°; O1-C2-C4-C5 170°; S7-C8-C9-O10 99°; C8-C9-C11-O12 -179°; C17-C18-O19-C20 91°, 4.0
- 4: O1-C2-O3-H25 5°; O1-C2-C4-C5 31°; S7-C8-C9-O10 -135°; C8-C9-C11-O12 -38°; C17-C18-O19-C20 74°, 13.1
- 5: O1-C2-O3-H25 0°; O1-C2-C4-C5 173°; S7-C8-C9-O10 -50°; C8-C9-C11-O12 156°; C17-C18-O19-C20 161°, 13.3

**O=C(O)c1cnsc1C(=O)[C@H]1OC[C@@H](Cl)CC[C@H]1Oc1ccsc1**

- 1: O1-C2-O3-H25 180°; O1-C2-C4-C5 -14°; S7-C8-C9-O10 -155°; C8-C9-C11-O12 -2°; C17-C18-O19-C20 -80°; hydrogen bond O3-H···O10 1.66 Å, 0.0
- 2: O1-C2-O3-H25 -1°; O1-C2-C4-C5 -176°; S7-C8-C9-O10 -75°; C8-C9-C11-O12 172°; C17-C18-O19-C20 -66°, 4.6
- 3: O1-C2-O3-H25 1°; O1-C2-C4-C5 -169°; S7-C8-C9-O10 -114°; C8-C9-C11-O12 -47°; C17-C18-O19-C20 -77°, 10.1
- 4: O1-C2-O3-H25 4°; O1-C2-C4-C5 32°; S7-C8-C9-O10 -141°; C8-C9-C11-O12 -23°; C17-C18-O19-C20 -80°, 14.0
- 5: O1-C2-O3-H25 2°; O1-C2-C4-C5 -164°; S7-C8-C9-O10 -110°; C8-C9-C11-O12 -53°; C17-C18-O19-C20 -89°, 15.7